Bond dissociation enthalpies (computed, gas phase, 298.15 K, ±2 kJ/mol)

O=C(CC1CC1)C(F)(F)F:

bond  radicals formed                               bond dissociation enthalpy (kJ/mol)
C-C   O=[C]CC1CC1 + F[C](F)F                        353.9
C-C   O=[C]C(F)(F)F + [CH2]C1CC1                    358.0
C-H   O=C([CH]C1CC1)C(F)(F)F + [H] (hydrogen atom)  361.3
C-C   [CH2]C(=O)C(F)(F)F + [CH]1CC1                 386.0
C-H   O=C(C[C]1CC1)C(F)(F)F + [H] (hydrogen atom)   450.7
C-H   O=C(CC1[CH]C1)C(F)(F)F + [H] (hydrogen atom)  456.1
C-F   O=C(CC1CC1)[C](F)F + [F] (fluorine atom)      491.8

O=C(CC1CCC1)c1ccc([N+](=O)[O-])cc1:

bond  radicals formed                                              bond dissociation enthalpy (kJ/mol)
C-N   O=C(CC1CCC1)c1cc[c]cc1 + O=[N+][O-]                          303.7
C-C   O=[C]c1ccc([N+](=O)[O-])cc1 + [CH2]C1CCC1                    354.6
C-C   [CH2]C(=O)c1ccc([N+](=O)[O-])cc1 + [CH]1CCC1                 357.2
C-H   O=C([CH]C1CCC1)c1ccc([N+](=O)[O-])cc1 + [H] (hydrogen atom)  380.1
C-C   O=[C]CC1CCC1 + O=[N+]([O-])c1cc[c]cc1                        407.7
C-H   O=C(C[C]1CCC1)c1ccc([N+](=O)[O-])cc1 + [H] (hydrogen atom)   410.7
C-H   O=C(CC1C[CH]C1)c1ccc([N+](=O)[O-])cc1 + [H] (hydrogen atom)  418.7
C-H   O=C(CC1[CH]CC1)c1ccc([N+](=O)[O-])cc1 + [H] (hydrogen atom)  419.8
C-H   O=C(CC1CCC1)c1[c]cc([N+](=O)[O-])cc1 + [H] (hydrogen atom)   470.5
C-H   O=C(CC1CCC1)c1c[c]c([N+](=O)[O-])cc1 + [H] (hydrogen atom)   483.0

O=C(CC1CCC1)c1ccncc1:

bond  radicals formed                                bond dissociation enthalpy (kJ/mol)
C-C   O=[C]c1ccncc1 + [CH2]C1CCC1                    354.7
C-C   [CH2]C(=O)c1ccncc1 + [CH]1CCC1                 356.5
C-H   O=C([CH]C1CCC1)c1ccncc1 + [H] (hydrogen atom)  380.1
C-C   O=[C]CC1CCC1 + [c]1ccncc1                      401.7
C-H   O=C(C[C]1CCC1)c1ccncc1 + [H] (hydrogen atom)   410.6
C-H   O=C(CC1C[CH]C1)c1ccncc1 + [H] (hydrogen atom)  418.6
C-H   O=C(CC1[CH]CC1)c1ccncc1 + [H] (hydrogen atom)  419.8
C-H   O=C(CC1CCC1)c1c[c]ncc1 + [H] (hydrogen atom)   449.6
C-H   O=C(CC1CCC1)c1[c]cncc1 + [H] (hydrogen atom)   469.9

O=C(CCF)C1CCC1:

bond  radicals formed                          bond dissociation enthalpy (kJ/mol)
C-C   O=[C]C1CCC1 + [CH2]CF                    352.0
C-C   O=[C]CCF + [CH]1CCC1                     358.7
C-C   [CH2]C(=O)C1CCC1 + [CH2]F                359.9
C-H   O=C(CCF)[C]1CCC1 + [H] (hydrogen atom)   377.1
C-H   O=C([CH]CF)C1CCC1 + [H] (hydrogen atom)  391.6
C-H   O=C(C[CH]F)C1CCC1 + [H] (hydrogen atom)  417.5
C-H   O=C(CCF)C1[CH]CC1 + [H] (hydrogen atom)  418.1
C-H   O=C(CCF)C1C[CH]C1 + [H] (hydrogen atom)  419.1
C-F   [CH2]CC(=O)C1CCC1 + [F] (fluorine atom)  470.0

O=C(CCO)CC(F)(F)F:

bond  radicals formed                                 bond dissociation enthalpy (kJ/mol)
C-C   [CH2]C(=O)CC(F)(F)F + [CH2]O                    345.2
C-C   O=[C]CCO + [CH2]C(F)(F)F                        352.3
C-C   O=[C]CC(F)(F)F + [CH2]CO                        363.1
C-C   [CH2]C(=O)CCO + F[C](F)F                        383.3
C-H   O=C([CH]CO)CC(F)(F)F + [H] (hydrogen atom)      391.4
C-H   O=C(C[CH]O)CC(F)(F)F + [H] (hydrogen atom)      399.0
C-O   [CH2]CC(=O)CC(F)(F)F + [OH] (hydroxyl radical)  401.7
C-H   O=C([CH]C(F)(F)F)CCO + [H] (hydrogen atom)      409.8
O-H   [O]CCC(=O)CC(F)(F)F + [H] (hydrogen atom)       449.6
C-F   O=C(CCO)C[C](F)F + [F] (fluorine atom)          528.9

O=C(CCO)CC(F)F:

bond  radicals formed                              bond dissociation enthalpy (kJ/mol)
C-C   [CH2]C(=O)CC(F)F + [CH2]O                    346.4
C-C   O=[C]CCO + [CH2]C(F)F                        357.9
C-C   O=[C]CC(F)F + [CH2]CO                        366.3
C-C   [CH2]C(=O)CCO + F[CH]F                       369.6
C-H   O=C([CH]CO)CC(F)F + [H] (hydrogen atom)      391.2
C-O   [CH2]CC(=O)CC(F)F + [OH] (hydroxyl radical)  401.0
C-H   O=C([CH]C(F)F)CCO + [H] (hydrogen atom)      402.4
C-H   O=C(C[CH]O)CC(F)F + [H] (hydrogen atom)      407.3
C-H   O=C(CCO)C[C](F)F + [H] (hydrogen atom)       427.8
O-H   [O]CCC(=O)CC(F)F + [H] (hydrogen atom)       449.6
C-F   O=C(C[CH]F)CCO + [F] (fluorine atom)         506.7

O=C(CCO)Cc1ccccc1:

bond  radicals formed                                 bond dissociation enthalpy (kJ/mol)
C-C   O=[C]CCO + [CH2]c1ccccc1 (benzyl radical)       304.9
C-C   [CH2]C(=O)Cc1ccccc1 + [CH2]O                    349.5
C-H   O=C([CH]c1ccccc1)CCO + [H] (hydrogen atom)      350.6
C-C   O=[C]Cc1ccccc1 + [CH2]CO                        364.1
C-H   O=C([CH]CO)Cc1ccccc1 + [H] (hydrogen atom)      393.2
C-H   O=C(C[CH]O)Cc1ccccc1 + [H] (hydrogen atom)      396.7
C-O   [CH2]CC(=O)Cc1ccccc1 + [OH] (hydroxyl radical)  403.1
C-C   [CH2]C(=O)CCO + [c]1ccccc1 (phenyl radical)     405.9
O-H   [O]CCC(=O)Cc1ccccc1 + [H] (hydrogen atom)       450.1
C-H   O=C(CCO)Cc1[c]cccc1 + [H] (hydrogen atom)       471.5
C-H   O=C(CCO)Cc1c[c]ccc1 + [H] (hydrogen atom)       471.9
C-H   O=C(CCO)Cc1cc[c]cc1 + [H] (hydrogen atom)       473.0

O=C(CCc1ccccc1)c1ccco1:

bond  radicals formed                                     bond dissociation enthalpy (kJ/mol)
C-C   [CH2]C(=O)c1ccco1 + [CH2]c1ccccc1 (benzyl radical)  300.3
C-C   O=[C]c1ccco1 + [CH2]Cc1ccccc1                       362.8
C-H   O=C(C[CH]c1ccccc1)c1ccco1 + [H] (hydrogen atom)     368.0
C-H   O=C([CH]Cc1ccccc1)c1ccco1 + [H] (hydrogen atom)     381.0
C-C   [CH2]CC(=O)c1ccco1 + [c]1ccccc1 (phenyl radical)    429.6
C-C   O=[C]CCc1ccccc1 + [c]1ccco1                         446.4
C-H   O=C(CCc1c[c]ccc1)c1ccco1 + [H] (hydrogen atom)      470.1
C-H   O=C(CCc1[c]cccc1)c1ccco1 + [H] (hydrogen atom)      470.7
C-H   O=C(CCc1cc[c]cc1)c1ccco1 + [H] (hydrogen atom)      471.6
C-H   O=C(CCc1ccccc1)c1cc[c]o1 + [H] (hydrogen atom)      499.9
C-H   O=C(CCc1ccccc1)c1c[c]co1 + [H] (hydrogen atom)      502.2
C-H   O=C(CCc1ccccc1)c1[c]cco1 + [H] (hydrogen atom)      504.2